**Vibrations, computed (gas phase, harmonic)**

CS(=O)(=O)C[C@@]1(O)C[C@H]([C@H](O)CN)Cc2nnoc21, C10H17N3O5S:

Vibrational wavenumbers, cm⁻¹: 21, 41, 46, 72, 80, 115, 130, 150, 184, 198, 223, 235, 250, 257, 260, 286, 296, 299, 328, 346, 354, 375, 405, 458, 467, 483, 517, 519, 556, 590, 609, 617, 670, 691, 716, 740, 774, 800, 842, 860, 894, 903, 931, 958, 982, 987, 989, 1001, 1056, 1069, 1096, 1100, 1117, 1123, 1157, 1173, 1175, 1183, 1215, 1237, 1250, 1274, 1298, 1308, 1322, 1332, 1338, 1357, 1359, 1369, 1376, 1388, 1397, 1418, 1426, 1440, 1444, 1456, 1465, 1471, 1487, 1496, 1500, 1661, 1664, 2935, 3009, 3024, 3038, 3042, 3068, 3071, 3097, 3128, 3131, 3157, 3169, 3201, 3515, 3604, 3704, 3818
Zero-point energy: 7.886 eV
Entropy at 298.15 K (vibrations below 60 cm^-1 counted as 60): 584.2 J/(mol K)
Rotational constants (GHz): 0.349, 0.323, 0.188

CS(=O)(=O)C[C@@]12CCCC[C@@]1(Br)SCCC2, C11H19BrO2S2:

Vibrational wavenumbers, cm⁻¹: 19, 77, 101, 130, 156, 170, 177, 192, 208, 222, 242, 264, 309, 317, 332, 348, 356, 380, 385, 407, 444, 462, 501, 514, 522, 563, 585, 684, 705, 749, 771, 790, 828, 840, 850, 869, 880, 918, 923, 966, 970, 980, 983, 1002, 1050, 1066, 1081, 1107, 1116, 1135, 1156, 1171, 1180, 1198, 1230, 1249, 1264, 1285, 1294, 1302, 1323, 1345, 1352, 1364, 1368, 1377, 1383, 1388, 1396, 1398, 1455, 1463, 1465, 1470, 1490, 1494, 1496, 1504, 1505, 1517, 3035, 3039, 3044, 3051, 3056, 3059, 3060, 3064, 3080, 3084, 3092, 3095, 3101, 3109, 3116, 3121, 3138, 3166, 3174
Zero-point energy: 8.010 eV
Entropy at 298.15 K (vibrations below 60 cm^-1 counted as 60): 528.3 J/(mol K)
Rotational constants (GHz): 0.588, 0.267, 0.229

CS(=O)(=O)C[C@@]12CCCC[C@]1(Br)SCCC2, C11H19BrO2S2:

Vibrational wavenumbers, cm⁻¹: 35, 89, 100, 130, 156, 164, 178, 188, 200, 209, 239, 247, 280, 322, 327, 347, 363, 371, 391, 410, 418, 462, 489, 509, 538, 548, 616, 684, 713, 743, 779, 791, 823, 834, 856, 886, 899, 927, 933, 965, 971, 984, 984, 1017, 1038, 1072, 1079, 1093, 1114, 1124, 1158, 1176, 1180, 1199, 1232, 1240, 1269, 1288, 1301, 1305, 1317, 1345, 1353, 1363, 1366, 1377, 1380, 1391, 1397, 1401, 1453, 1463, 1465, 1475, 1479, 1492, 1499, 1500, 1511, 1514, 3035, 3040, 3042, 3044, 3046, 3049, 3056, 3060, 3062, 3082, 3093, 3097, 3102, 3106, 3114, 3119, 3121, 3166, 3176
Zero-point energy: 8.005 eV
Entropy at 298.15 K (vibrations below 60 cm^-1 counted as 60): 529.8 J/(mol K)
Rotational constants (GHz): 0.480, 0.278, 0.262

CS(=O)(=O)C[C@@H]1CN[C@H]2CCN(C(N)=O)CO[C@H]12, C10H19N3O4S:

Vibrational wavenumbers, cm⁻¹: 31, 49, 63, 81, 117, 131, 147, 163, 188, 209, 230, 253, 293, 305, 322, 336, 368, 370, 419, 442, 462, 493, 512, 518, 533, 555, 566, 624, 626, 660, 690, 740, 771, 786, 793, 837, 874, 884, 912, 942, 947, 972, 977, 986, 1000, 1033, 1057, 1077, 1086, 1104, 1121, 1132, 1148, 1164, 1169, 1183, 1194, 1238, 1248, 1266, 1273, 1305, 1325, 1332, 1341, 1353, 1354, 1362, 1368, 1370, 1392, 1402, 1406, 1416, 1426, 1447, 1462, 1464, 1464, 1472, 1488, 1498, 1505, 1532, 1644, 1762, 3001, 3030, 3032, 3037, 3052, 3057, 3059, 3061, 3065, 3091, 3118, 3123, 3138, 3148, 3168, 3175, 3484, 3531, 3667
Zero-point energy: 8.530 eV
Entropy at 298.15 K (vibrations below 60 cm^-1 counted as 60): 547.9 J/(mol K)
Rotational constants (GHz): 0.594, 0.297, 0.230

CS(=O)(=O)CCOC(=O)NS(=O)(=O)c1c(F)cccc1CCO, C12H16FNO7S2:

Vibrational wavenumbers, cm⁻¹: 31, 42, 50, 58, 73, 83, 86, 103, 122, 128, 141, 166, 194, 204, 219, 227, 228, 252, 270, 285, 304, 342, 350, 358, 383, 393, 411, 439, 450, 487, 503, 507, 518, 533, 537, 542, 547, 594, 628, 647, 671, 717, 744, 750, 777, 782, 805, 822, 881, 894, 913, 933, 961, 972, 988, 990, 998, 1000, 1066, 1068, 1095, 1112, 1117, 1127, 1169, 1187, 1204, 1212, 1224, 1268, 1275, 1290, 1292, 1311, 1332, 1341, 1348, 1360, 1374, 1376, 1378, 1431, 1440, 1443, 1457, 1461, 1472, 1474, 1494, 1495, 1507, 1531, 1620, 1651, 1809, 3023, 3060, 3067, 3069, 3095, 3133, 3134, 3145, 3164, 3164, 3179, 3197, 3210, 3223, 3607, 3792
Zero-point energy: 8.004 eV
Entropy at 298.15 K (vibrations below 60 cm^-1 counted as 60): 657.2 J/(mol K)
Rotational constants (GHz): 0.362, 0.178, 0.157

CS(=O)(=O)CCOC1(/C=C/n2ccnn2)CC1, C10H15N3O3S:

Vibrational wavenumbers, cm⁻¹: 25, 44, 53, 79, 87, 104, 111, 140, 170, 192, 218, 242, 266, 276, 301, 315, 343, 400, 429, 457, 483, 489, 522, 583, 647, 673, 707, 733, 758, 775, 804, 819, 842, 866, 888, 934, 947, 959, 966, 972, 985, 991, 994, 1023, 1041, 1050, 1067, 1087, 1099, 1123, 1132, 1166, 1192, 1199, 1220, 1248, 1274, 1286, 1322, 1334, 1352, 1354, 1364, 1370, 1386, 1420, 1439, 1456, 1458, 1466, 1501, 1511, 1519, 1532, 1729, 3029, 3062, 3069, 3093, 3132, 3148, 3159, 3167, 3182, 3187, 3223, 3241, 3256, 3267, 3289
Zero-point energy: 6.932 eV
Entropy at 298.15 K (vibrations below 60 cm^-1 counted as 60): 550.7 J/(mol K)
Rotational constants (GHz): 0.532, 0.316, 0.217